Conformers of c1coc([C@H]2CCN=N2)c1 (computed, gas phase, atoms numbered as in the SMILES, hydrogens last, machine-learned potential, ±0.4 kJ/mol)

| conformer | shape | relative energy (kJ/mol) |
| --- | --- | --- |
| 1 | O3-C4-C5-C6 -49° | 0.00 |
| 2 | O3-C4-C5-C6 72° | 1.35 |